# Enthalpies of homolysis (calculated, isolated molecules, 298.15 K, ±2 kJ/mol)

## CSC1CCC=CC1C

| bond | radicals formed | enthalpy of homolysis (kJ/mol) |
| --- | --- | --- |
| C-S | C[S] + CC1[CH]CCC=C1 | 303.5 |
| C-C | CSC1[CH]C=CCC1 + methyl radical, [CH3] | 306.3 |
| C-S | methyl radical, [CH3] + CC1C=CCCC1[S] | 307.0 |
| C-H | CSC1CCC=C[C]1C + hydrogen atom, [H] | 339.3 |
| C-H | CSC1C[CH]C=CC1C + hydrogen atom, [H] | 352.9 |
| C-H | CS[C]1CCC=CC1C + hydrogen atom, [H] | 386.3 |
| C-H | [CH2]SC1CCC=CC1C + hydrogen atom, [H] | 389.7 |
| C-H | CSC1[CH]CC=CC1C + hydrogen atom, [H] | 416.5 |
| C-H | [CH2]C1C=CCCC1SC + hydrogen atom, [H] | 426.7 |
| C-H | CSC1CC[C]=CC1C + hydrogen atom, [H] | 458.0 |
| C-H | CSC1CCC=[C]C1C + hydrogen atom, [H] | 458.3 |

## C[Si](C)(C)C1C=CCCC1C=O

| bond | radicals formed | enthalpy of homolysis (kJ/mol) |
| --- | --- | --- |
| C-Si | C[Si](C)C + O=CC1[CH]C=CCC1 | 309.0 |
| C-C | C[Si](C)(C)C1[CH]CCC=C1 + formyl radical, [CH]=O | 334.2 |
| C-H | C[Si](C)(C)[C]1C=CCCC1C=O + hydrogen atom, [H] | 344.4 |
| C-H | C[Si](C)(C)C1C=CCC[C]1C=O + hydrogen atom, [H] | 346.8 |
| C-H | C[Si](C)(C)C1C=C[CH]CC1C=O + hydrogen atom, [H] | 354.7 |
| C-H | C[Si](C)(C)C1C=CCCC1[C]=O + hydrogen atom, [H] | 373.8 |
| C-Si | methyl radical, [CH3] + C[Si](C)C1C=CCCC1C=O | 388.7 |
| C-H | C[Si](C)(C)C1C=CC[CH]C1C=O + hydrogen atom, [H] | 409.4 |
| C-H | [CH2][Si](C)(C)C1C=CCCC1C=O + hydrogen atom, [H] | 423.5 |
| C-H | C[Si](C)(C)C1[C]=CCCC1C=O + hydrogen atom, [H] | 453.8 |
| C-H | C[Si](C)(C)C1C=[C]CCC1C=O + hydrogen atom, [H] | 458.4 |

## C[Si](C)(C)C1CC=CCC1

| bond | radicals formed | enthalpy of homolysis (kJ/mol) |
| --- | --- | --- |
| C-H | C[Si](C)(C)C1[CH]C=CCC1 + hydrogen atom, [H] | 344.6 |
| C-H | C[Si](C)(C)C1C[CH]C=CC1 + hydrogen atom, [H] | 351.6 |
| C-Si | C[Si](C)C + [CH]1CC=CCC1 | 364.4 |
| C-Si | methyl radical, [CH3] + C[Si](C)C1CC=CCC1 | 388.0 |
| C-H | C[Si](C)(C)[C]1CC=CCC1 + hydrogen atom, [H] | 394.4 |
| C-H | C[Si](C)(C)C1[CH]CC=CC1 + hydrogen atom, [H] | 406.0 |
| C-H | [CH2][Si](C)(C)C1CC=CCC1 + hydrogen atom, [H] | 423.1 |
| C-H | C[Si](C)(C)C1C[C]=CCC1 + hydrogen atom, [H] | 455.2 |
| C-H | C[Si](C)(C)C1CC=[C]CC1 + hydrogen atom, [H] | 456.3 |